# Computed reaction energies (isolated molecules, 298.15 K, ±3 kJ/mol)

reaction: heat of reaction (kJ/mol)
CN(C)c1cc(CO)ccn1 + chlorine (ClCl) → CN(C)c1nccc(CO)c1Cl + hydrogen chloride (Cl): -107
CN(C)c1cc(CO)ccn1 + methane (C) → methanol (CO) + Cc1ccnc(N(C)C)c1: 17
CN(C)c1cc(S(C)(=O)=O)ccn1 + chlorine (ClCl) → CN(C)c1cc(S(C)(=O)=O)c(Cl)cn1 + hydrogen chloride (Cl): -106
CN(C)c1cc(S(C)(=O)=O)ccn1 + chlorine (ClCl) → CN(C)c1cc(S(=O)(=O)CCl)ccn1 + hydrogen chloride (Cl): -96
CN(C)c1cc(S)ccn1 + chlorine (ClCl) → CN(C)c1cc(S)c(Cl)cn1 + hydrogen chloride (Cl): -120
CN(C)c1cc(S)ccn1 + nitric acid (O[N+](=O)[O-]) → CN(C)c1cc(S)cc([N+](=O)[O-])n1 + water (O): -127
CN(C)c1ccnc(Br)c1 + chlorine (ClCl) → CN(C)c1ccnc(Br)c1Cl + hydrogen chloride (Cl): -94
CN(C)c1ccnc(Br)c1 + nitric acid (O[N+](=O)[O-]) → CN(C)c1ccnc(Br)c1[N+](=O)[O-] + water (O): -79
CN(C)c1ccnc(C(C)(C)C)c1 + chlorine (ClCl) → CN(C)c1cc(C(C)(C)C)ncc1Cl + hydrogen chloride (Cl): -108
CN(C)c1ccnc(C(C)(C)C)c1 + chlorine (ClCl) → CN(C)c1ccnc(C(C)(C)CCl)c1 + hydrogen chloride (Cl): -124
CN(C)c1ccnc(C(F)(F)F)c1 + nitric acid (O[N+](=O)[O-]) → CN(C)c1cc(C(F)(F)F)ncc1[N+](=O)[O-] + water (O): -94
CN(C)c1ccnc(C(F)(F)F)c1 + chlorine (ClCl) → CN(CCl)c1ccnc(C(F)(F)F)c1 + hydrogen chloride (Cl): -131
CN(C)c1ccnc(Cl)c1 + chlorine (ClCl) → CN(CCl)c1ccnc(Cl)c1 + hydrogen chloride (Cl): -132
CN(C)c1ccnc(Cl)c1 + nitric acid (O[N+](=O)[O-]) → CN(C)c1cc(Cl)ncc1[N+](=O)[O-] + water (O): -97
CN(C)c1ccnc(N)c1 + chlorine (ClCl) → CN(C)c1cc(N)ncc1Cl + hydrogen chloride (Cl): -106
CN(C)c1ccnc(N)c1 + chlorine (ClCl) → CN(C)c1ccnc(N)c1Cl + hydrogen chloride (Cl): -112